**Geometry (computed, isolated molecules, Å, at the energy minimum)**

13
C5H7F
H 0.1756 0.8005 1.8449
H -1.5275 -1.3008 1.3967
H 1.8034 -0.5635 -0.6754
H 0.6816 -0.3570 -2.0142
H -1.3161 1.3423 1.0997
C -0.1661 -1.2619 -0.2525
C 0.3173 1.0299 -0.3360
H -0.3615 1.5145 -1.0359
F -0.2234 -2.5331 -0.6674
C -0.4558 0.6888 0.9603
C 0.7700 -0.3167 -0.9295
H 1.1477 1.7087 -0.1582
C -0.8452 -0.7517 0.7676

Structure: FC1=CCCC1

33
C10H20NOP
C 0.3327 0.0756 -4.2582
P -0.1782 -0.1869 2.9628
C -0.3047 0.3204 1.1825
H -0.0192 -2.4317 3.8380
H 0.2561 0.5586 -5.2215
C 1.0856 0.3002 0.5467
C -1.2841 -0.4507 0.3023
C 1.0716 0.8637 -0.8663
H 0.7698 1.9206 -0.8235
H -2.0099 -0.3572 4.5334
H -0.3150 1.7474 -3.1803
O 3.2387 1.7480 -0.8543
H -2.2912 -0.4257 0.7208
H -1.6787 1.1472 -1.0857
C 0.0812 0.1119 -1.7605
H 0.4285 -0.9233 -1.8469
C 0.0204 0.7145 -3.1311
H -0.9088 -2.4613 2.3072
H 0.8603 -2.2966 2.3220
H -1.9943 -0.4500 -1.7421
C -1.3068 0.1179 -1.1132
H 1.7896 0.8697 1.1541
N 2.4010 0.7448 -1.4586
H -2.2450 0.9979 3.4349
H 3.9629 1.2305 -0.4977
H -0.6378 1.3656 1.2337
C -1.9325 -0.0446 3.4924
H -2.6105 -0.6545 2.8949
H 0.6685 -0.9532 -4.2413
H -0.9805 -1.5002 0.2559
H 2.3369 1.0482 -2.4250
C -0.0619 -2.0177 2.8309
H 1.4553 -0.7292 0.4935

Structure: C=C[C@@H]1CC[C@@H](P(C)C)C[C@H]1NO

21
C8H8O4S
C -3.1796 1.7511 -1.0239
C -1.8000 0.5880 0.6961
H 0.3478 -1.0755 -2.0744
O 3.2647 -2.4800 0.5182
H -1.5308 0.4511 -2.6843
C 2.7653 -0.0960 1.4340
H 3.7906 0.2523 1.3429
C -1.3067 0.2485 -1.6450
O -3.8913 2.3189 -0.2282
H -2.4126 1.0558 1.4535
O 1.0054 -1.7229 0.4071
O 2.6763 -0.6880 -1.0872
C -0.7574 -0.2574 1.0361
S 2.5403 -1.3108 0.1837
C -2.0732 0.8457 -0.6476
H -3.3251 1.8856 -2.1101
C -0.0004 -0.8369 0.0231
H -0.5263 -0.4859 2.0665
C -0.2611 -0.6057 -1.3187
H 2.0731 0.7227 1.2574
H 2.6008 -0.5607 2.4008

Structure: CS(=O)(=O)Oc1ccc(C=O)cc1

20
C7H11NO
C -1.3551 0.5844 0.4907
H 0.5819 0.5536 -2.3877
H -0.9365 -0.7226 2.1620
O 1.1180 -2.1598 1.2722
C 0.2594 -1.3438 0.4922
C -0.4038 -0.2613 1.3312
C 0.9878 -0.7360 -0.6975
C -0.6382 1.2004 -0.7188
H -0.7395 -0.5267 -1.9685
H -1.8094 1.3680 1.0959
H 1.8051 -0.1087 -0.3267
H 1.8159 -1.6026 1.6257
H -1.3610 1.7319 -1.3392
H 0.3746 0.3797 1.7578
H 1.4337 -1.5315 -1.2936
H -0.5107 -2.0266 0.1235
N 1.1447 2.9466 0.0957
C 0.3507 2.1898 -0.2717
C 0.0463 0.1069 -1.5509
H -2.1640 -0.0417 0.1076

Structure: N#C[C@H]1CC[C@@H](O)CC1

20
C5H11BO3
C -3.7394 -0.9411 1.8972
C 3.3847 1.3024 -2.2493
H 0.1648 -0.1820 1.4740
H -0.6462 0.7113 -1.5182
C -0.3523 -0.4671 0.5539
H 2.2508 -0.2830 -0.5637
O -1.5927 -1.9281 2.3562
H 3.5783 1.6280 -3.2672
B 0.1247 0.3282 -0.6997
H 3.6856 2.0921 -1.5535
H -4.1489 -1.7347 2.5114
H -4.2375 -0.9033 0.9323
H 3.9782 0.4075 -2.0370
C 1.6539 0.5961 -0.8526
H -0.0863 -1.5211 0.4006
O 2.0066 1.0334 -2.1470
H 1.9098 1.3674 -0.1015
O -1.7718 -0.3632 0.7537
H -3.8955 0.0167 2.3905
C -2.2667 -1.1596 1.7197

Structure: COCBCOC(C)=O

47
C15H23BN2O3S3
O 1.4427 -4.5592 1.7564
O -2.2071 3.9408 -2.4434
C -3.2633 -2.0936 0.0451
C -0.2740 -0.6094 1.0371
C -0.1606 4.4997 -1.7823
C 1.4046 -0.1372 -0.7070
H 0.2370 1.4866 -1.5921
S 3.1327 0.3418 -0.9617
B 1.7412 -3.2326 1.7660
H -1.7282 4.7271 -4.6779
C 3.9178 -1.1374 -0.2524
C -0.8578 3.8012 -0.7626
H -0.0231 4.2708 1.1411
H -1.8059 -3.6252 0.4484
H -1.1784 2.9361 1.1426
H -1.5887 0.9934 0.2864
C -0.8118 0.3179 -0.0646
H -1.2761 -2.4267 -0.7117
H 1.0969 -0.7552 -1.5547
C -1.0690 4.5502 -2.7941
H -0.1568 5.2605 -4.4345
H -0.8008 -1.6959 3.4319
S 1.0832 2.3152 0.4888
H -3.7425 -2.6327 -0.7715
C -1.2540 -2.2346 2.6101
C 1.5242 -2.4186 0.4293
H 0.7570 -2.9085 -0.1707
H -0.1949 -0.0280 1.9558
H 2.4268 -1.7532 2.8539
H 4.0728 -1.0114 0.8172
H -3.3166 -1.0279 -0.1743
H 1.6733 -4.9824 2.5861
C -0.3685 3.4006 0.5842
C 0.4210 1.0305 -0.6194
H -3.8324 -2.2726 0.9561
C 1.1970 -0.9352 0.5860
S 3.0472 -2.6736 -0.5859
C -1.8173 -2.5569 0.2277
C -1.1213 -1.8195 1.3464
H -1.2435 -0.2638 -0.8822
N -2.0662 3.4515 -1.1263
H 4.8924 -1.2301 -0.7272
H 0.8425 4.8826 -1.7607
O 2.2731 -2.6965 2.9070
H 1.8628 -0.4970 1.3363
N -1.0700 5.1347 -4.0346
H -1.8177 -3.1263 2.8516

Structure: C=C(CC)[C@@H]1C[C@@H](SCc2cc(N)on2)[C@H]2SCS[C@@H](B(O)O)[C@@H]21